Conformers of CC(C)(C)/C=C/[C@H](O)c1ccc(C#N)cc1, calculated (gas phase, atoms numbered as in the SMILES, hydrogens last, ±0.004 eV):

conformer	shape	relative energy (eV)
1	C1-C2-C5-C6 -122°; C5-C6-C7-O8 -117°; C6-C7-O8-H29 50°; C6-C7-C9-C10 118°	0.000
2	C1-C2-C5-C6 1°; C5-C6-C7-O8 133°; C6-C7-O8-H29 175°; C6-C7-C9-C10 -98°	0.049
3	C1-C2-C5-C6 120°; C5-C6-C7-O8 -126°; C6-C7-O8-H29 -176°; C6-C7-C9-C10 -95°	0.051